**Isomers of C7H11F3N2O2, calculated (isolated molecules, 298.15 K, machine-learned potential, ±3 kJ/mol)**

isomer	ΔH relative to the lowest isomer listed (kJ/mol)
CC(=O)NN1CCO[C@H](C(F)(F)F)C1	123.0
N[C@H](OC(F)(F)F)C(=O)NCC1CC1	71.1
C=CCCNC(=O)[C@H](N)OC(F)(F)F	48.1
C=C(C)[C@H](N)C(=O)NCOC(F)(F)F	36.9
CC(=O)N[C@H]1CN(C(F)(F)F)CCO1	12.6
COC(=O)N1CCN(C(F)(F)F)CC1	0.0